Calculated tautomeric equilibria (isolated molecules, 298.15 K, ±0.5 kcal/mol)

{"tautomer_a": "CC(O)=CNCC=O", "tautomer_b": "CC(=O)CNCC=O", "delta_h_a_to_b_kcal_per_mol": -5.9, "delta_g_a_to_b_kcal_per_mol": -6.4}
{"tautomer_a": "CC(O)=CNC=CO", "tautomer_b": "CC(=O)CNCC=O", "delta_h_a_to_b_kcal_per_mol": -11.7, "delta_g_a_to_b_kcal_per_mol": -12.6}
{"tautomer_a": "C=C(O)CNC=CO", "tautomer_b": "CC(=O)CNCC=O", "delta_h_a_to_b_kcal_per_mol": -15.6, "delta_g_a_to_b_kcal_per_mol": -16.2}
{"tautomer_a": "CC(=O)CNC=CO", "tautomer_b": "CC(=O)CNCC=O", "delta_h_a_to_b_kcal_per_mol": -4.2, "delta_g_a_to_b_kcal_per_mol": -4.3}
{"tautomer_a": "CN(C)C1=NC(O)=NC(=O)C1", "tautomer_b": "CN(C)c1cc(=O)[nH]c(=O)[nH]1", "delta_h_a_to_b_kcal_per_mol": -16.8, "delta_g_a_to_b_kcal_per_mol": -15.8}
{"tautomer_a": "CN(C)c1cc(=O)nc(O)[nH]1", "tautomer_b": "CN(C)c1cc(=O)[nH]c(=O)[nH]1", "delta_h_a_to_b_kcal_per_mol": -18.2, "delta_g_a_to_b_kcal_per_mol": -18.6}
{"tautomer_a": "CN(C)c1cc(O)[nH]c(=O)n1", "tautomer_b": "CN(C)c1cc(=O)[nH]c(=O)[nH]1", "delta_h_a_to_b_kcal_per_mol": -12.2, "delta_g_a_to_b_kcal_per_mol": -11.6}
{"tautomer_a": "CN(C)c1cc(O)nc(O)n1", "tautomer_b": "CN(C)c1cc(=O)[nH]c(=O)[nH]1", "delta_h_a_to_b_kcal_per_mol": -5.5, "delta_g_a_to_b_kcal_per_mol": -5.6}
{"tautomer_a": "CS(=O)C(C=CO)CBr", "tautomer_b": "CS(=O)C(CBr)CC=O", "delta_h_a_to_b_kcal_per_mol": -5.6, "delta_g_a_to_b_kcal_per_mol": -6.3}
{"tautomer_a": "N=C1C=NC(Cc2ccccc2)=NC1", "tautomer_b": "Nc1cnc(Cc2ccccc2)nc1", "delta_h_a_to_b_kcal_per_mol": -26.4, "delta_g_a_to_b_kcal_per_mol": -26.2}
{"tautomer_a": "NC1=CNC(=Cc2ccccc2)N=C1", "tautomer_b": "Nc1cnc(Cc2ccccc2)nc1", "delta_h_a_to_b_kcal_per_mol": -23.6, "delta_g_a_to_b_kcal_per_mol": -23.3}
{"tautomer_a": "N=C1C=NC(=Cc2ccccc2)NC1", "tautomer_b": "Nc1cnc(Cc2ccccc2)nc1", "delta_h_a_to_b_kcal_per_mol": -27.6, "delta_g_a_to_b_kcal_per_mol": -27.9}
{"tautomer_a": "C=C(O)OCC=CCS", "tautomer_b": "CC(=O)OCC=CCS", "delta_h_a_to_b_kcal_per_mol": -26.2, "delta_g_a_to_b_kcal_per_mol": -26.0}
{"tautomer_a": "OC=C1C=c2cccc(C3CC3)c2=N1", "tautomer_b": "O=Cc1cc2cccc(C3CC3)c2[nH]1", "delta_h_a_to_b_kcal_per_mol": -24.0, "delta_g_a_to_b_kcal_per_mol": -24.6}
{"tautomer_a": "O=CC1C=c2cccc(C3CC3)c2=N1", "tautomer_b": "O=Cc1cc2cccc(C3CC3)c2[nH]1", "delta_h_a_to_b_kcal_per_mol": -34.7, "delta_g_a_to_b_kcal_per_mol": -34.4}